## Conformers (calculated, isolated molecules, atoms numbered as in the SMILES, hydrogens last, ±0.1 kcal/mol)

### CCCSCOc1ccccc1

conformer	shape	relative energy (kcal/mol)
1	C1-C2-C3-S4 -58°; C2-C3-S4-C5 -76°; C3-S4-C5-O6 67°; S4-C5-O6-C7 67°; C5-O6-C7-C8 9°	0.00
2	C1-C2-C3-S4 -178°; C2-C3-S4-C5 -86°; C3-S4-C5-O6 63°; S4-C5-O6-C7 71°; C5-O6-C7-C8 6°	0.34
3	C1-C2-C3-S4 67°; C2-C3-S4-C5 77°; C3-S4-C5-O6 63°; S4-C5-O6-C7 73°; C5-O6-C7-C8 -178°	0.42
4	C1-C2-C3-S4 -180°; C2-C3-S4-C5 -179°; C3-S4-C5-O6 67°; S4-C5-O6-C7 75°; C5-O6-C7-C8 2°	0.61
5	C1-C2-C3-S4 -65°; C2-C3-S4-C5 98°; C3-S4-C5-O6 64°; S4-C5-O6-C7 74°; C5-O6-C7-C8 -179°	1.05

### CCOC(=O)[C@@]1(C(=O)OCCC=O)NC[C@@H]1CN

conformer	shape	relative energy (kcal/mol)
1	C1-C2-O3-C4 178°; C2-O3-C4-O5 3°; O3-C4-C6-C7 123°; C4-C6-C7-O8 124°; C6-C7-O9-C10 162°	0.00
2	C1-C2-O3-C4 82°; C2-O3-C4-O5 2°; O3-C4-C6-C7 -51°; C4-C6-C7-O8 127°; C6-C7-O9-C10 175°	0.38
3	C1-C2-O3-C4 -179°; C2-O3-C4-O5 -2°; O3-C4-C6-C7 143°; C4-C6-C7-O8 126°; C6-C7-O9-C10 179°	0.99
4	C1-C2-O3-C4 178°; C2-O3-C4-O5 3°; O3-C4-C6-C7 104°; C4-C6-C7-O8 153°; C6-C7-O9-C10 -175°	1.72
5	C1-C2-O3-C4 82°; C2-O3-C4-O5 1°; O3-C4-C6-C7 51°; C4-C6-C7-O8 87°; C6-C7-O9-C10 179°	2.67

### CCOC(=O)[C@@]1(C(=O)OCCC=O)NC[C@H]1CN

conformer	shape	relative energy (kcal/mol)
1	C1-C2-O3-C4 84°; C2-O3-C4-O5 -5°; O3-C4-C6-C7 13°; C4-C6-C7-O8 -106°; C6-C7-O9-C10 -177°	0.00
2	C1-C2-O3-C4 177°; C2-O3-C4-O5 3°; O3-C4-C6-C7 95°; C4-C6-C7-O8 137°; C6-C7-O9-C10 -179°	1.07
3	C1-C2-O3-C4 81°; C2-O3-C4-O5 4°; O3-C4-C6-C7 -85°; C4-C6-C7-O8 126°; C6-C7-O9-C10 -179°; hydrogen bond N18-H···N14 2.25 Å	1.08
4	C1-C2-O3-C4 -179°; C2-O3-C4-O5 1°; O3-C4-C6-C7 94°; C4-C6-C7-O8 127°; C6-C7-O9-C10 -174°	1.47
5	C1-C2-O3-C4 180°; C2-O3-C4-O5 1°; O3-C4-C6-C7 -68°; C4-C6-C7-O8 -49°; C6-C7-O9-C10 173°	2.31